**Calculated proton affinities (isolated molecules, 298.15 K, from a machine-learned potential, ±2 kJ/mol)**

**C#Cc1cscc1N**

ion formed: atom | proton affinity (kJ/mol)
C#Cc1cscc1[NH3+]: N | 877.5

**C#CC1CCCC(S)O1**

C#CC1CCCC(S)[OH+]1: O | 832.5
C#CC1CCCC([SH2+])O1: S | 810.6

**CCC1CCCCSC1**

CCC1CCCC[SH+]C1: S | 864.4

**C#CCOC(=O)CC#C**

C#CCOC(=[OH+])CC#C: O | 832.0
C#CC[OH+]C(=O)CC#C: O | 753.6

**NCc1cc[nH]n1**

[NH3+]Cc1cc[nH]n1: N | 945.7
NCc1cc[nH][nH+]1: N | 938.7

**COc1cccc(C)c1**

C[OH+]c1cccc(C)c1: O | 792.3

**CC(=O)CCC(C)(N)O**

CC(=O)CCC(C)([NH3+])O: N | 960.9